Bonds broken and formed (calculated, isolated molecules, 298.15 K, bond dissociation enthalpies in kcal/mol, from a machine-learned potential, ±0.6 kcal/mol)

C=CC(CC(=O)O)OC(C)=O + hydrogen ([H][H]) -> C=CC(CC=O)OC(C)=O + water (O): ΔH 6.0 kcal/mol
  broken: C-O in C=CC(CC(=O)O)OC(C)=O 109.8, H-H in hydrogen ([H][H]) 104.1
  formed: C-H in C=CC(CC=O)OC(C)=O 89.3, O-H in water (O) 118.6

C=CC(CC(C)=O)OC(=O)CC=O + ammonia (N) -> C=CC(CC(C)=O)OC(N)=O + acetaldehyde (CC=O): ΔH -7.3 kcal/mol
  broken: C-C in C=CC(CC(C)=O)OC(=O)CC=O 84.3, N-H in ammonia (N) 107.2
  formed: C-N in C=CC(CC(C)=O)OC(N)=O 103.5, C-H in acetaldehyde (CC=O) 95.3